# Computed vibrations (isolated molecules, harmonic)

## CN[C@@H]1COCCC[C@H]1Cc1ccccc1NC(C)=O, C16H24N2O2

Vibrational wavenumbers, cm⁻¹: 22, 48, 61, 70, 87, 94, 103, 113, 146, 170, 186, 214, 233, 253, 284, 296, 306, 321, 342, 354, 386, 419, 434, 450, 482, 540, 546, 554, 587, 590, 604, 630, 667, 714, 740, 748, 764, 773, 820, 840, 859, 877, 885, 890, 942, 957, 965, 975, 986, 1000, 1011, 1020, 1032, 1059, 1062, 1068, 1086, 1109, 1132, 1152, 1158, 1164, 1177, 1190, 1199, 1213, 1218, 1236, 1259, 1263, 1284, 1289, 1305, 1326, 1336, 1341, 1363, 1367, 1369, 1380, 1401, 1408, 1411, 1420, 1436, 1462, 1486, 1489, 1491, 1495, 1499, 1502, 1506, 1507, 1513, 1517, 1526, 1534, 1579, 1639, 1657, 1760, 2984, 3007, 3010, 3031, 3034, 3035, 3044, 3055, 3073, 3075, 3078, 3086, 3098, 3105, 3116, 3121, 3137, 3152, 3162, 3188, 3204, 3252, 3549, 3554
Zero-point energy: 242.9 kcal/mol
Entropy at 298.15 K (vibrations below 60 cm^-1 counted as 60): 591.8 J/(mol K)
Rotational constants (GHz): 0.431, 0.286, 0.216

## C[S@@](=O)CC(=O)/C=C/C(F)F, C6H8F2O2S

Vibrational wavenumbers, cm⁻¹: 30, 39, 79, 108, 144, 154, 179, 207, 235, 291, 335, 377, 406, 470, 534, 545, 597, 670, 700, 761, 840, 881, 905, 955, 990, 1000, 1002, 1093, 1109, 1151, 1186, 1226, 1279, 1303, 1337, 1342, 1389, 1420, 1445, 1450, 1474, 1701, 1724, 3052, 3074, 3093, 3142, 3161, 3164, 3198, 3204
Zero-point energy: 86.0 kcal/mol
Entropy at 298.15 K (vibrations below 60 cm^-1 counted as 60): 459.2 J/(mol K)
Rotational constants (GHz): 1.571, 0.505, 0.428

## COCNC(=O)[C@@H](N)c1ccc(Cl)cc1, C10H13ClN2O2

Vibrational wavenumbers, cm⁻¹: 29, 32, 36, 72, 91, 119, 144, 190, 201, 230, 264, 306, 326, 331, 365, 395, 415, 431, 501, 540, 579, 628, 645, 664, 678, 719, 776, 826, 845, 863, 879, 936, 953, 971, 988, 1035, 1087, 1100, 1115, 1120, 1128, 1162, 1175, 1183, 1197, 1225, 1237, 1278, 1314, 1328, 1344, 1354, 1378, 1428, 1439, 1481, 1498, 1500, 1513, 1529, 1556, 1622, 1645, 1658, 1754, 3019, 3037, 3060, 3083, 3135, 3149, 3192, 3196, 3213, 3214, 3501, 3587, 3599
Zero-point energy: 142.0 kcal/mol
Entropy at 298.15 K (vibrations below 60 cm^-1 counted as 60): 516.6 J/(mol K)
Rotational constants (GHz): 1.322, 0.212, 0.209